Bonds broken and formed (computed, isolated molecules, 298.15 K, bond dissociation enthalpies in kcal/mol, ±0.5 kcal/mol)

CC#CCN=CCCl + O -> CC#CCN=CO + CCl; broken C-C in CC#CCN=CCCl 87.9, O-H in O 118.6; formed C-O in CC#CCN=CO 107.4, C-H in CCl 99.1; ΔH 206.5 - 206.5 = 0.0 kcal/mol

CC(=O)C=NCOC(C)=O + Br -> CC(=O)OBr + CN=CC(C)=O; broken O-C in CC(=O)C=NCOC(C)=O 74.5, Br-H in Br 87.2; formed O-Br in CC(=O)OBr 42.5, C-H in CN=CC(C)=O 85.7; ΔH 161.7 - 128.2 = 33.5 kcal/mol